Computed vibrations of CN1CCNCC1, C5H12N2 (isolated molecules, harmonic)

Vibrational wavenumbers, cm⁻¹: 170, 247, 284, 331, 358, 410, 450, 486, 586, 802, 814, 869, 918, 929, 1041, 1078, 1086, 1088, 1117, 1181, 1184, 1190, 1199, 1222, 1308, 1322, 1338, 1357, 1379, 1412, 1436, 1459, 1485, 1488, 1495, 1498, 1503, 1510, 1513, 2929, 2932, 2942, 2966, 2967, 3073, 3073, 3075, 3087, 3088, 3121, 3539
Zero-point energy: 462.6 kJ/mol
Entropy at 298.15 K (vibrations below 60 cm^-1 counted as 60): 332.8 J/(mol K)
Rotational constants (GHz): 4.723, 2.365, 1.720